# Calculated bond dissociation enthalpy by substituent (gas phase, 298.15 K, from a machine-learned potential, ±2 kJ/mol)

substituent: molecule, product, bond dissociation enthalpy (kJ/mol)
- H: CC(O)CN, [CH3] + NC[CH]O, 361.2
- ethynyl: C#CCC(O)CN, C#C[CH2] + NC[CH]O, 315.4
- mercapto: NCC(O)CS, NC[CH]O + [CH2]S, 333.5
- amino: NCC(O)CN, [CH2]N + NC[CH]O, 332.4
- tert-butyl: CC(C)(C)CC(O)CN, [CH2]C(C)(C)C + NC[CH]O, 354.0
- methyl: CCC(O)CN, [CH2]C + NC[CH]O, 356.8
- trifluoromethyl: NCC(O)CC(F)(F)F, NC[CH]O + [CH2]C(F)(F)F, 368.0
- dimethylamino: CN(C)CC(O)CN, [CH2]N(C)C + NC[CH]O, 327.4

- ethynyl: C#Cc1cccc2cc(C(F)(F)F)[nH]c12, C#Cc1c[c]cc2cc(C(F)(F)F)[nH]c12 + [H], 474.8
- acetyl: CC(=O)c1cccc2cc(C(F)(F)F)[nH]c12, CC(=O)c1c[c]cc2cc(C(F)(F)F)[nH]c12 + [H], 475.1
- acetamido: CC(=O)Nc1cccc2cc(C(F)(F)F)[nH]c12, CC(=O)Nc1c[c]cc2cc(C(F)(F)F)[nH]c12 + [H], 475.2
- bromo: FC(F)(F)c1cc2cccc(Br)c2[nH]1, FC(F)(F)c1cc2c[c]cc(Br)c2[nH]1 + [H], 471.8
- H: FC(F)(F)c1cc2ccccc2[nH]1, FC(F)(F)c1cc2c[c]ccc2[nH]1 + [H], 473.9
- nitro: O=[N+]([O-])c1cccc2cc(C(F)(F)F)[nH]c12, O=[N+]([O-])c1c[c]cc2cc(C(F)(F)F)[nH]c12 + [H], 477.4
- methoxycarbonyl: COC(=O)c1cccc2cc(C(F)(F)F)[nH]c12, COC(=O)c1c[c]cc2cc(C(F)(F)F)[nH]c12 + [H], 475.3
- dimethylamino: CN(C)c1cccc2cc(C(F)(F)F)[nH]c12, CN(C)c1c[c]cc2cc(C(F)(F)F)[nH]c12 + [H], 471.9

- nitro: NCc1cccc(OC[N+](=O)[O-])c1, NCc1cc[c]c(OC[N+](=O)[O-])c1 + [H], 475.7
- benzyl: NCc1cccc(OCCc2ccccc2)c1, NCc1cc[c]c(OCCc2ccccc2)c1 + [H], 473.9
- formyl: NCc1cccc(OCC=O)c1, NCc1cc[c]c(OCC=O)c1 + [H], 472.9
- isopropyl: CC(C)COc1cccc(CN)c1, CC(C)COc1[c]ccc(CN)c1 + [H], 473.2
- acetyl: CC(=O)COc1cccc(CN)c1, CC(=O)COc1[c]ccc(CN)c1 + [H], 472.8
- tert-butyl: CC(C)(C)COc1cccc(CN)c1, CC(C)(C)COc1[c]ccc(CN)c1 + [H], 473.4
- hydroxy: NCc1cccc(OCO)c1, NCc1cc[c]c(OCO)c1 + [H], 473.0
- dimethylamino: CN(C)COc1cccc(CN)c1, CN(C)COc1[c]ccc(CN)c1 + [H], 471.8